# Conformers, calculated (gas phase, atoms numbered as in the SMILES, hydrogens last, ±0.1 kcal/mol)

## FC[C@H](Cl)Cc1ccc(Cl)cc1

{"conformer": "1", "shape": "F1-C2-C3-Cl4 -179°; C2-C3-C5-C6 54°; C3-C5-C6-C7 -90°", "relative_energy_kcal_per_mol": 0.00}
{"conformer": "2", "shape": "F1-C2-C3-Cl4 -175°; C2-C3-C5-C6 -173°; C3-C5-C6-C7 -98°", "relative_energy_kcal_per_mol": 0.36}
{"conformer": "3", "shape": "F1-C2-C3-Cl4 70°; C2-C3-C5-C6 -62°; C3-C5-C6-C7 -80°", "relative_energy_kcal_per_mol": 0.58}
{"conformer": "4", "shape": "F1-C2-C3-Cl4 -65°; C2-C3-C5-C6 -65°; C3-C5-C6-C7 109°", "relative_energy_kcal_per_mol": 1.60}
{"conformer": "5", "shape": "F1-C2-C3-Cl4 70°; C2-C3-C5-C6 -171°; C3-C5-C6-C7 -97°", "relative_energy_kcal_per_mol": 1.67}

## O[C@H](c1cnnnc1)c1cnn[nH]1

{"conformer": "1", "shape": "H14-O1-C2-C3 -176°; O1-C2-C3-C4 14°; O1-C2-C9-C10 -126°", "relative_energy_kcal_per_mol": 0.00}
{"conformer": "2", "shape": "H14-O1-C2-C3 78°; O1-C2-C3-C4 1°; O1-C2-C9-C10 115°", "relative_energy_kcal_per_mol": 0.99}
{"conformer": "3", "shape": "H14-O1-C2-C3 170°; O1-C2-C3-C4 -175°; O1-C2-C9-C10 59°", "relative_energy_kcal_per_mol": 2.29}
{"conformer": "4", "shape": "H14-O1-C2-C3 -68°; O1-C2-C3-C4 129°; O1-C2-C9-C10 -11°", "relative_energy_kcal_per_mol": 2.48}

## O=C(S)c1nonc1O[C@H](Br)CCO

{"conformer": "1", "shape": "O1-C2-S3-H15 1°; O1-C2-C4-N5 -166°; N7-C8-O9-C10 7°; C8-O9-C10-Br11 -78°; O9-C10-C12-C13 -52°; hydrogen bond O14-H···O1 2.30 Å", "relative_energy_kcal_per_mol": 0.00}
{"conformer": "2", "shape": "O1-C2-S3-H15 0°; O1-C2-C4-N5 -175°; N7-C8-O9-C10 -2°; C8-O9-C10-Br11 -78°; O9-C10-C12-C13 -62°", "relative_energy_kcal_per_mol": 0.05}
{"conformer": "3", "shape": "O1-C2-S3-H15 180°; O1-C2-C4-N5 -180°; N7-C8-O9-C10 -4°; C8-O9-C10-Br11 -77°; O9-C10-C12-C13 -175°", "relative_energy_kcal_per_mol": 0.16}
{"conformer": "4", "shape": "O1-C2-S3-H15 0°; O1-C2-C4-N5 -179°; N7-C8-O9-C10 -4°; C8-O9-C10-Br11 -77°; O9-C10-C12-C13 -176°", "relative_energy_kcal_per_mol": 0.33}
{"conformer": "5", "shape": "O1-C2-S3-H15 0°; O1-C2-C4-N5 -174°; N7-C8-O9-C10 -1°; C8-O9-C10-Br11 -77°; O9-C10-C12-C13 -64°", "relative_energy_kcal_per_mol": 0.71}